# Computed geometry (isolated molecules, Å, at the energy minimum)

46
C14H22N2O6S2
H 0.783 3.754 3.919
C 1.194 2.028 2.617
C -0.276 2.877 0.894
H 1.208 0.506 0.278
O 0.266 -4.686 -3.426
H 1.803 4.116 2.542
H 1.168 1.436 3.528
C 1.718 -3.726 -0.037
O -1.640 -0.552 1.099
N 0.394 0.432 0.864
H -1.390 -0.681 -1.812
H 0.885 -1.327 -0.811
C -0.295 3.904 2.028
C 0.943 3.532 2.867
H 2.646 -4.572 -1.774
O 1.752 2.516 -0.385
O -1.571 1.884 -1.095
C 1.761 -3.975 -1.543
C -0.525 -0.522 0.590
H 0.336 -5.641 -1.540
S -1.842 2.759 0.006
H -2.726 1.036 1.121
H -2.042 -2.133 -1.081
O -2.375 4.063 -0.216
H 1.302 4.526 -1.350
C 0.530 -4.685 -2.020
H -1.590 -4.449 -2.431
H 2.160 1.867 2.143
H 1.870 -3.036 -2.082
H -1.375 -2.272 -3.552
H -1.212 3.748 2.597
O 0.599 4.404 -0.698
H 0.294 -2.116 -3.074
C 0.075 1.582 1.665
H 1.854 -4.660 0.510
H 2.523 -3.055 0.262
C -0.090 -1.588 -0.392
S 0.140 -3.105 0.601
N -2.795 2.053 1.114
C 0.801 3.213 -0.130
C -0.679 -2.477 -2.737
C -1.136 -1.699 -1.505
H -0.805 1.321 2.248
H -3.725 2.444 1.094
C -0.624 -3.969 -2.553
H -0.291 4.925 1.660
SMILES: NS(=O)(=O)[C@@]1(C(=O)O)CCC[C@@H]1NC(=O)[C@@H]1CC[C@H]2O[C@H]2CCS1

31
C11H12ClNO4S2
O 0.921 2.504 -1.169
H -4.489 -2.428 -3.100
S 2.536 -0.565 1.155
H -3.711 -0.113 -3.492
H 3.822 0.864 -0.952
C 0.353 -0.180 -0.393
C -3.208 -2.740 -1.409
H 2.556 0.599 -2.036
C 0.559 1.049 1.881
O 2.756 2.740 0.510
C -2.333 -0.127 -1.854
S 1.982 1.956 -0.394
O 0.753 -0.614 -1.440
C -1.824 -0.892 -0.820
H 3.520 0.188 3.214
C -3.737 -1.995 -2.456
C -3.300 -0.692 -2.678
C 2.500 -0.002 2.893
N 3.022 1.260 -1.425
H -3.546 -3.751 -1.236
Cl -0.461 2.492 1.700
C 1.240 0.580 0.583
H 2.077 -0.802 3.496
H -0.113 0.250 2.184
O -0.900 -0.309 0.061
C 1.638 1.253 2.930
H -1.810 -2.745 0.242
H 1.186 1.393 3.910
H -1.975 0.881 -2.003
C -2.238 -2.188 -0.578
H 2.223 2.133 2.678
SMILES: NS(=O)(=O)[C@@]1(C(=O)Oc2ccccc2)SCC[C@H]1Cl

35
C10H15F5N2O2S
C -1.272 -0.015 -0.815
F 1.698 2.104 1.380
H -1.048 0.814 -4.036
F 1.865 -2.405 1.869
H -1.322 -2.141 -0.367
C -0.611 -1.398 -0.726
C 0.797 1.352 -1.352
H -2.388 -0.461 -2.588
O -0.797 1.572 2.691
F 0.829 -3.571 0.345
F 2.771 0.470 0.485
C 0.718 -2.473 1.146
N -0.005 -0.696 3.491
H -0.249 -1.722 -1.700
C 0.581 -1.266 0.250
O -1.879 -0.550 1.978
H 0.628 -0.179 4.083
C 0.084 1.761 -2.628
F 2.197 0.378 2.544
N -0.688 0.626 -3.111
H 0.820 2.039 -3.382
H 1.430 2.165 -1.003
C -0.216 0.958 -0.261
H -0.671 1.867 0.136
H -0.550 2.641 -2.436
S -0.709 0.199 2.320
H 1.442 0.511 -1.603
H 1.509 -1.245 -0.321
H -2.446 1.235 -2.093
C 0.448 0.139 0.896
C -1.786 0.360 -2.197
H -2.130 -0.002 -0.150
H -0.720 -1.198 3.998
C 1.786 0.774 1.333
H -0.115 -2.640 1.823
SMILES: NS(=O)(=O)[C@@]1(C(F)(F)F)[C@@H](C(F)F)C[C@@H]2CNCC[C@@H]21

35
C10H15F5N2O2S
F -1.380 1.024 2.845
F 1.282 0.690 3.232
H -1.680 -0.449 -0.983
H 0.233 1.930 -0.915
H -1.615 -1.191 3.667
N 0.742 0.552 -3.238
F -0.365 2.259 1.412
C 1.767 0.620 1.969
C 1.598 -0.455 -0.284
C 0.455 -0.894 -1.186
C 0.715 -0.795 -2.689
O -2.899 -1.133 1.374
H 1.995 0.515 -0.600
H 1.039 -1.292 1.620
H 0.226 -1.934 -0.958
C -0.446 1.288 -2.835
F 3.028 0.109 2.062
H -1.310 0.783 -3.276
C -1.170 1.193 1.535
H -0.405 2.288 -3.265
O -1.030 -2.650 0.770
H -1.509 1.965 -1.092
C -0.716 -0.020 -0.701
H 1.654 -1.294 -2.930
H -0.868 -2.646 3.209
H 1.570 1.043 -2.922
H 1.851 1.629 1.576
C -0.560 -0.050 0.858
H -0.075 -1.339 -3.212
H 2.428 -1.159 -0.277
C -0.620 1.383 -1.322
S -1.523 -1.495 1.450
C 0.964 -0.332 1.110
N -1.036 -1.674 2.997
F -2.340 1.528 1.000
SMILES: NS(=O)(=O)[C@@]1(C(F)(F)F)[C@H](C(F)F)C[C@@H]2CNCC[C@@H]21